## Computed conformers (gas phase, atoms numbered as in the SMILES, hydrogens last, machine-learned potential, ±0.004 eV)

### CC(=O)N[C@]1(N(/C=N\O)P(C)C)CCCC[C@@H]1C(=O)O

conformer,shape,energy above the lowest (eV)
1,C1-C2-N4-C5 -172°; C2-N4-C5-N6 71°; N4-C5-N6-C7 43°; C5-N6-C7-N8 -105°; C7-N8-O9-H26 3°; N4 on C5 axial; N6 on C5 equatorial; C18 on C17 equatorial; hydrogen bond O9-H···O3 2.26 Å,0.000
2,C1-C2-N4-C5 162°; C2-N4-C5-N6 -94°; N4-C5-N6-C7 -31°; C5-N6-C7-N8 95°; C7-N8-O9-H26 5°; N4 on C5 axial; N6 on C5 equatorial; C18 on C17 equatorial; hydrogen bond O9-H···O19 1.94 Å,0.068
3,C1-C2-N4-C5 -178°; C2-N4-C5-N6 64°; N4-C5-N6-C7 -99°; C5-N6-C7-N8 -116°; C7-N8-O9-H26 179°; hydrogen bond N4-H···O19 1.89 Å,0.122
4,C1-C2-N4-C5 174°; C2-N4-C5-N6 91°; N4-C5-N6-C7 -163°; C5-N6-C7-N8 -116°; C7-N8-O9-H26 -176°; N4 on C5 axial; N6 on C5 equatorial; C18 on C17 equatorial; hydrogen bond N4-H···O19 2.07 Å; hydrogen bond O20-H···O9 1.81 Å,0.164
5,C1-C2-N4-C5 -171°; C2-N4-C5-N6 60°; N4-C5-N6-C7 -115°; C5-N6-C7-N8 -102°; C7-N8-O9-H26 -180°,0.263

### C=CC(C=C)O/C=C/C1CCC1

conformer,shape,energy above the lowest (eV)
1,C1-C2-C3-C4 112°; C2-C3-C4-C5 110°; C2-C3-O6-C7 -82°; C3-O6-C7-C8 8°; C7-C8-C9-C10 -128°,0.000
2,C1-C2-C3-C4 -115°; C2-C3-C4-C5 -118°; C2-C3-O6-C7 -69°; C3-O6-C7-C8 -168°; C7-C8-C9-C10 -128°,0.024
3,C1-C2-C3-C4 114°; C2-C3-C4-C5 -119°; C2-C3-O6-C7 171°; C3-O6-C7-C8 -167°; C7-C8-C9-C10 -127°,0.048
4,C1-C2-C3-C4 -113°; C2-C3-C4-C5 4°; C2-C3-O6-C7 75°; C3-O6-C7-C8 -171°; C7-C8-C9-C10 -128°,0.049
5,C1-C2-C3-C4 -4°; C2-C3-C4-C5 130°; C2-C3-O6-C7 -56°; C3-O6-C7-C8 174°; C7-C8-C9-C10 125°,0.083

### C=CC(C=C)O/C=C\C1CCC1

conformer,shape,energy above the lowest (eV)
1,C1-C2-C3-C4 -113°; C2-C3-C4-C5 -119°; C2-C3-O6-C7 -69°; C3-O6-C7-C8 178°; C7-C8-C9-C10 -128°,0.000
2,C1-C2-C3-C4 110°; C2-C3-C4-C5 112°; C2-C3-O6-C7 162°; C3-O6-C7-C8 161°; C7-C8-C9-C10 131°,0.010
3,C1-C2-C3-C4 -113°; C2-C3-C4-C5 6°; C2-C3-O6-C7 76°; C3-O6-C7-C8 -170°; C7-C8-C9-C10 -128°,0.025
4,C1-C2-C3-C4 -118°; C2-C3-C4-C5 -115°; C2-C3-O6-C7 170°; C3-O6-C7-C8 -169°; C7-C8-C9-C10 63°,0.043

### N[C@H](F)CC(=O)O

conformer,shape,energy above the lowest (eV)
1,H8-N1-C2-F3 62°; N1-C2-C4-C5 60°; C2-C4-C5-O6 -25°; C4-C5-O7-H13 178°; hydrogen bond N1-H···O6 2.16 Å,0.000
2,H8-N1-C2-F3 60°; N1-C2-C4-C5 -174°; C2-C4-C5-O6 33°; C4-C5-O7-H13 -178°,0.036
3,H8-N1-C2-F3 58°; N1-C2-C4-C5 -69°; C2-C4-C5-O6 -48°; C4-C5-O7-H13 179°,0.038
4,H8-N1-C2-F3 -63°; N1-C2-C4-C5 -60°; C2-C4-C5-O6 125°; C4-C5-O7-H13 179°,0.039
5,H8-N1-C2-F3 -62°; N1-C2-C4-C5 176°; C2-C4-C5-O6 -130°; C4-C5-O7-H13 -180°,0.050

### C=CCC(=O)N(C)CC#CC

conformer,shape,energy above the lowest (eV)
1,C1-C2-C3-C4 -130°; C2-C3-C4-O5 -99°; C3-C4-N6-C7 173°; C4-N6-C8-C9 82°,0.000
2,C1-C2-C3-C4 -131°; C2-C3-C4-O5 -100°; C3-C4-N6-C7 173°; C4-N6-C8-C9 82°,0.000
3,C1-C2-C3-C4 -130°; C2-C3-C4-O5 -97°; C3-C4-N6-C7 9°; C4-N6-C8-C9 -105°,0.021
4,C1-C2-C3-C4 130°; C2-C3-C4-O5 5°; C3-C4-N6-C7 -171°; C4-N6-C8-C9 -80°,0.025
5,C1-C2-C3-C4 -128°; C2-C3-C4-O5 -97°; C3-C4-N6-C7 -11°; C4-N6-C8-C9 99°,0.026

### S[C@H]1CCC[C@H]2CCC[C@@H]21

conformer,shape,energy above the lowest (eV)
1,H11-S1-C2-C3 -63°; S1 on C2 equatorial; C7 on C6 equatorial; C9 on C10 equatorial,0.000
2,H11-S1-C2-C3 55°; S1 on C2 equatorial; C7 on C6 equatorial; C9 on C10 equatorial,0.005
3,H11-S1-C2-C3 64°,0.261
4,H11-S1-C2-C3 -63°,0.277